**Tautomers, computed (gas phase, 298.15 K, ±0.5 kcal/mol)**

tautomer A: tautomer B, ΔH (A to B) (kcal/mol), ΔG (A to B) (kcal/mol), B at equilibrium (%)
O=[N+]([O-])C1CCC(C2CC2)C1: [O-][N+](O)=C1CCC(C2CC2)C1, 9.7, 9.6, <1